Tautomeric equilibria, calculated (gas phase, 298.15 K, ±1.7 to 4 kJ/mol)

tautomer A	tautomer B	ΔH (A to B) (kJ/mol)	ΔG (A to B) (kJ/mol)	B at equilibrium (%)
N#Cc1ccc(C(CO)=NO)cc1	N#Cc1ccc(C(CO)N=O)cc1	74.6	73.4	<1
CC(=O)C1CCCC1F	CC(O)=C1CCCC1F	35.4	37.2	<1
CC(=O)C1CCCC1F	C=C(O)C1CCCC1F	48.1	50.9	<1
CC(C)CC(C=O)Oc1ccccc1	CC(C)CC(=CO)Oc1ccccc1	17.5	19.1	<1
O=C(c1cccs1)C1CC1	OC(=C1CC1)c1cccs1	96.5	95.1	<1
C(=CC1CCCc2nonc2N1)C1CCc2cnccc2C1	C(=CC1CCCC2=NONC2=N1)C1CCc2cnccc2C1	104.5	104.0	<1
NC#CCSC1CCC1[N+](=O)[O-]	NC#CCSC1CCC1=[N+]([O-])O	70.1	64.4	<1
CSC(C=O)C1C(C=O)N1C=O	CSC(C=O)C1C(=CO)N1C=O	69.0	69.4	<1
CSC(C=O)C1C(C=O)N1C=O	CSC(=CO)C1C(C=O)N1C=O	15.0	15.1	<1
CSC(C=O)C1C(C=O)N1C=O	CSC(=CO)C1C(=CO)N1C=O	81.7	81.8	<1
CS(=O)(=O)CC(N)C(=O)NCC(N)=O	CS(=O)(=O)CC(N)C(=O)NCC(=N)O	72.4	70.5	<1
CS(=O)(=O)CC(N)C(=O)NCC(N)=O	CS(=O)(=O)CC(N)C(O)=NC=C(N)O	148.8	145.1	<1
CS(=O)(=O)CC(N)C(=O)NCC(N)=O	CS(=O)(=O)C=C(N)C(O)NC=C(N)O	207.9	203.0	<1
CS(=O)(=O)CC(N)C(=O)NCC(N)=O	CS(=O)(=O)CC(N)=C(O)NC=C(N)O	201.1	197.0	<1
NC(=O)c1ccc(-c2ccccc2)o1	N=C(O)c1ccc(-c2ccccc2)o1	48.4	52.5	<1
CCC(C)C(=O)N=[N+]=[N-]	CCC(C)=C(O)N=[N+]=[N-]	84.2	81.5	<1
COC(=O)C1CC(C(C)=O)CCC1=O	COC(=O)C1CC(=C(C)O)CC=C1O	80.3	80.6	<1
COC(=O)C1CC(C(C)=O)CCC1=O	COC(O)=C1CC(C(C)=O)CC=C1O	112.5	114.1	<1